Distorted molecules, calculated positions (Å) and forces (eV/Å, ±0.009). Atoms in the order of the SMILES, hydrogens last

NC/C=C/C=C/C=C/Cl:

Energy above the relaxed shape: 6.86 eV

Positions:
N1 2.60 -0.49 3.05
C2 1.11 -0.38 2.69
C3 0.65 -0.74 1.36
C4 0.10 -0.20 0.50
C5 -0.33 -0.35 -0.88
C6 -1.12 0.29 -1.56
C7 -1.28 0.00 -2.98
C8 -2.06 0.76 -3.60
Cl9 -2.49 0.18 -5.43
H10 3.11 0.27 2.37
H11 2.70 -0.14 4.10
H12 0.60 0.64 2.96
H13 0.78 -1.13 3.52
H14 1.24 -1.72 1.14
H15 -0.45 1.07 1.08
H16 0.18 -1.32 -0.99
H17 -1.33 1.53 -1.10
H18 -1.04 -1.05 -3.43
H19 -2.55 1.80 -3.56

Forces:
N1 0.55 3.46 -1.32
C2 -0.78 1.19 5.21
C3 11.04 -11.01 10.10
C4 -10.78 13.84 -8.96
C5 5.96 -6.12 6.85
C6 -2.89 7.64 -3.18
C7 1.05 -4.14 2.16
C8 -4.18 3.81 -6.57
Cl9 0.49 0.75 2.12
H10 -1.23 -2.21 2.47
H11 -0.37 -0.68 -3.07
H12 1.13 -1.61 -0.41
H13 -0.51 1.08 -1.77
H14 -1.16 0.90 -0.21
H15 1.27 -2.96 -1.67
H16 -0.64 -0.13 -2.01
H17 0.07 -3.98 -1.52
H18 -0.09 2.23 1.12
H19 1.07 -2.06 0.67

Bond to hydrogen, length, relaxed length, force on H away from its neighbour:
N1–H10 1.14 1.01 -3.50
N1–H11 1.11 1.01 -3.15
C2–H12 1.17 1.09 -1.99
C2–H13 1.17 1.10 -1.81
C3–H14 1.16 1.09 -1.31
C4–H15 1.50 1.08 -3.62
C5–H16 1.10 1.09 0.02
C6–H17 1.34 1.09 -4.22
C7–H18 1.17 1.08 -2.46
C8–H19 1.15 1.07 -2.29

CC(=O)CN(C)C(=O)CS:

Energy above the relaxed shape: 3.29 eV

Positions:
C1 2.75 1.64 -0.62
C2 1.43 1.09 -0.84
O3 0.64 1.50 -1.71
C4 1.08 -0.12 0.15
N5 -0.17 -0.66 0.07
C6 -0.68 -1.39 -0.99
C7 -1.04 0.18 0.80
O8 -0.62 1.18 1.63
C9 -2.59 -0.13 0.71
S10 -2.99 -1.42 1.81
H11 2.88 2.32 -1.60
H12 3.57 0.90 -0.65
H13 2.68 2.29 0.34
H14 1.47 0.10 1.10
H15 1.83 -0.94 -0.20
H16 0.21 -2.23 -1.22
H17 -0.74 -0.91 -1.91
H18 -1.45 -2.17 -0.66
H19 -2.87 -0.26 -0.33
H20 -2.85 0.78 1.16
H21 -2.47 -0.99 2.77

Forces:
C1 1.49 2.97 -1.68
C2 -3.66 -1.14 -0.73
O3 1.78 -1.23 2.21
C4 4.58 -1.01 -4.28
N5 -3.23 3.85 4.03
C6 2.39 -6.68 -0.03
C7 1.14 2.54 2.69
O8 -2.00 -5.34 -4.40
C9 3.47 1.11 -0.46
S10 -3.82 -4.33 -5.18
H11 0.13 -1.02 2.41
H12 -0.61 0.46 0.57
H13 0.55 -1.11 -1.53
H14 -0.19 0.57 1.76
H15 -0.99 1.12 0.26
H16 -1.90 1.96 0.33
H17 -0.93 1.07 -1.41
H18 0.60 1.95 -0.74
H19 -0.41 -0.08 0.53
H20 -1.59 1.57 0.08
H21 3.20 2.77 5.58

Bond to hydrogen, length, relaxed length, force on H away from its neighbour:
C1–H11 1.20 1.07 -2.53
C1–H12 1.10 1.09 -0.78
C1–H13 1.16 1.09 -1.92
C4–H14 1.05 1.09 1.64
C4–H15 1.17 1.09 -1.50
C6–H16 1.25 1.09 -2.74
C6–H17 1.04 1.09 1.80
C6–H18 1.14 1.08 -1.95
C9–H19 1.08 1.08 -0.39
C9–H20 1.05 1.08 1.79
S10–H21 1.17 1.34 7.00

C[S@](=O)CCO[N+](=O)[O-]:

Energy above the relaxed shape: 3.13 eV

Positions:
C1 -1.71 1.34 0.47
S2 -1.51 0.34 -1.14
O3 -2.30 -1.03 -1.06
C4 0.23 -0.21 -1.11
C5 0.47 -1.10 0.05
O6 0.65 -0.62 1.34
N7 1.95 -0.03 1.32
O8 2.81 -0.02 0.49
O9 2.06 0.67 2.35
H10 -1.45 0.51 1.17
H11 -2.77 1.63 0.19
H12 -0.95 2.23 0.18
H13 0.26 -0.41 -2.13
H14 0.63 0.84 -1.12
H15 -0.15 -1.84 0.06
H16 1.51 -1.68 -0.41

Forces:
C1 0.77 0.08 -3.48
S2 -2.22 -2.63 -0.41
O3 1.51 3.09 0.35
C4 -2.06 4.79 2.03
C5 6.65 -0.33 -4.00
O6 1.55 0.26 -1.86
N7 1.53 4.53 4.85
O8 -1.26 -1.86 -1.51
O9 -0.68 -1.40 -0.89
H10 -0.48 1.49 0.43
H11 1.26 -0.25 1.50
H12 -1.65 -2.02 1.46
H13 0.84 -1.98 -1.47
H14 0.70 -1.02 0.67
H15 -4.13 -3.97 0.34
H16 -2.32 1.21 1.99

Bond to hydrogen, length, relaxed length, force on H away from its neighbour:
C1–H10 1.12 1.08 -0.95
C1–H11 1.13 1.08 -1.61
C1–H12 1.21 1.09 -2.88
C4–H13 1.04 1.09 1.85
C4–H14 1.12 1.09 -0.71
C5–H15 0.97 1.08 5.70
C5–H16 1.28 1.09 -3.16

C=C(/C=C\P(C)C)C(N)=O:

Energy above the relaxed shape: 0.34 eV

Positions:
C1 0.77 -2.91 -0.26
C2 0.89 -1.54 -0.36
C3 1.15 -0.71 0.79
C4 0.75 0.51 1.09
P5 -0.39 1.62 0.20
C6 -1.21 2.34 1.66
C7 -1.77 0.47 -0.34
C8 0.78 -1.03 -1.77
N9 1.43 0.14 -1.98
O10 0.19 -1.63 -2.64
H11 0.58 -3.50 -1.09
H12 0.84 -3.37 0.75
H13 1.85 -1.17 1.52
H14 1.09 0.97 2.01
H15 -1.64 1.63 2.31
H16 -0.46 3.01 2.22
H17 -2.00 3.02 1.33
H18 -1.48 -0.05 -1.25
H19 -2.60 1.11 -0.56
H20 -2.03 -0.19 0.43
H21 1.80 0.65 -1.23
H22 1.33 0.57 -2.87

Forces:
C1 0.62 2.56 2.98
C2 -0.73 -2.68 -0.78
C3 1.68 -1.35 0.90
C4 -1.25 1.63 -0.14
P5 -0.28 -0.41 -0.43
C6 1.09 2.04 0.34
C7 1.44 1.01 -0.59
C8 0.39 0.65 0.39
N9 -0.40 -0.74 -0.58
O10 -0.23 -0.28 -0.39
H11 -0.34 -0.99 -1.54
H12 -0.01 0.35 -1.13
H13 -0.45 0.10 -0.35
H14 0.24 -0.09 0.21
H15 -0.24 -0.71 0.72
H16 -1.07 -1.08 -0.67
H17 0.13 -0.10 -0.08
H18 -0.10 -0.13 0.00
H19 -0.62 0.47 -0.26
H20 -0.28 -1.04 0.99
H21 0.44 0.59 0.79
H22 -0.03 0.20 -0.38

Bond to hydrogen, length, relaxed length, force on H away from its neighbour:
C1–H11 1.04 1.08 1.86
C1–H12 1.11 1.07 -1.17
C3–H13 1.11 1.09 -0.55
C4–H14 1.08 1.08 0.22
C6–H15 1.05 1.10 1.02
C6–H16 1.15 1.08 -1.65
C6–H17 1.09 1.09 -0.13
C7–H18 1.09 1.09 0.04
C7–H19 1.07 1.09 0.81
C7–H20 1.05 1.09 1.45
N9–H21 0.98 1.00 1.08
N9–H22 0.99 1.00 0.43

OC/C=C(/O)C[C@H]1CO1:

Energy above the relaxed shape: 0.25 eV

Positions:
O1 -0.86 -0.38 2.36
C2 -1.06 0.85 1.69
C3 -1.66 0.67 0.31
C4 -0.95 0.55 -0.84
O5 -1.53 0.29 -2.04
C6 0.56 0.56 -0.88
C7 1.11 -0.84 -0.95
C8 2.32 -1.18 -0.22
O9 1.01 -1.54 0.33
H10 -0.24 -0.89 1.81
H11 -0.20 1.47 1.62
H12 -1.75 1.41 2.32
H13 -2.76 0.54 0.23
H14 -2.44 0.21 -1.97
H15 0.84 1.07 -1.80
H16 0.95 1.08 -0.07
H17 0.77 -1.44 -1.79
H18 2.85 -0.41 0.34
H19 2.88 -2.05 -0.52

Forces:
O1 0.61 -0.17 -0.40
C2 -1.63 -0.21 -0.30
C3 -0.52 -0.25 -0.61
C4 -0.16 0.03 1.60
O5 3.14 0.23 -0.64
C6 -1.39 -1.06 -2.46
C7 -0.54 0.11 0.75
C8 -0.42 -0.35 0.48
O9 0.62 0.44 -0.74
H10 -0.27 0.15 0.29
H11 1.21 0.32 0.05
H12 -0.02 -0.09 -0.12
H13 0.86 0.15 0.19
H14 -2.68 -0.21 0.46
H15 0.17 0.13 -0.01
H16 0.75 0.87 1.57
H17 0.18 0.05 0.11
H18 -0.11 -0.17 -0.17
H19 0.21 0.03 -0.06

Bond to hydrogen, length, relaxed length, force on H away from its neighbour:
O1–H10 0.97 0.97 -0.41
C2–H11 1.06 1.10 1.16
C2–H12 1.09 1.09 -0.10
C3–H13 1.11 1.09 -0.88
O5–H14 0.92 0.96 2.72
C6–H15 1.09 1.09 0.11
C6–H16 1.04 1.09 1.94
C7–H17 1.09 1.08 -0.17
C8–H18 1.09 1.08 -0.26
C8–H19 1.08 1.09 0.10

CC#C/C=C/C=N\CC(=O)O:

Energy above the relaxed shape: 0.89 eV

Positions:
C1 3.76 2.94 -1.26
C2 2.55 2.53 -0.88
C3 1.34 2.11 -0.50
C4 0.05 1.69 -0.09
C5 -0.31 0.40 0.07
C6 -1.66 0.07 0.49
N7 -2.15 -1.10 0.69
C8 -1.30 -2.26 0.49
C9 -2.08 -3.54 0.79
O10 -1.59 -4.63 0.70
O11 -3.35 -3.34 1.16
H12 4.51 2.65 -0.51
H13 4.04 2.48 -2.21
H14 3.78 4.02 -1.37
H15 -0.68 2.47 0.09
H16 0.41 -0.38 -0.11
H17 -2.34 0.91 0.65
H18 -0.43 -2.26 1.15
H19 -0.94 -2.34 -0.53
H20 -3.48 -2.38 1.15

Forces:
C1 4.46 1.53 -1.41
C2 -12.73 -4.36 3.99
C3 7.34 2.55 -2.31
C4 0.29 0.24 -0.10
C5 -0.12 -0.18 0.03
C6 0.06 0.07 -0.01
N7 -0.01 -0.06 0.00
C8 -0.03 0.02 0.02
C9 0.01 -0.02 0.00
O10 -0.01 0.01 0.00
O11 0.00 0.04 0.00
H12 0.25 0.04 -0.02
H13 0.22 0.04 -0.10
H14 0.22 0.13 -0.07
H15 0.00 0.01 0.00
H16 0.01 -0.01 0.00
H17 0.01 -0.01 0.00
H18 0.01 0.00 0.01
H19 0.01 0.00 -0.02
H20 0.00 -0.03 0.00

Bond to hydrogen, length, relaxed length, force on H away from its neighbour:
C1–H12 1.10 1.10 0.15
C1–H13 1.09 1.09 0.13
C1–H14 1.09 1.09 0.14
C4–H15 1.08 1.08 0.01
C5–H16 1.08 1.08 0.01
C6–H17 1.09 1.09 -0.01
C8–H18 1.09 1.09 0.01
C8–H19 1.08 1.08 0.02
O11–H20 0.97 0.97 -0.03

CCCSSCCO:

Energy above the relaxed shape: 0.28 eV

Positions:
C1 0.10 3.27 -1.03
C2 0.39 2.33 0.08
C3 -0.72 1.30 0.11
S4 -0.54 0.04 1.41
S5 1.10 -0.99 0.79
C6 0.39 -2.24 -0.32
C7 -0.44 -3.27 0.41
O8 0.31 -3.98 1.37
H9 0.16 2.86 -2.00
H10 -0.76 3.88 -0.90
H11 0.98 4.08 -1.05
H12 1.35 1.82 -0.05
H13 0.44 2.83 1.05
H14 -0.81 0.79 -0.85
H15 -1.68 1.76 0.33
H16 -0.19 -1.74 -1.10
H17 1.26 -2.72 -0.79
H18 -0.81 -4.01 -0.29
H19 -1.31 -2.78 0.87
H20 0.69 -3.32 1.97

Forces:
C1 3.57 3.06 0.10
C2 -0.50 -0.83 0.39
C3 0.01 -0.31 0.27
S4 -0.04 -0.06 0.04
S5 0.01 0.00 -0.01
C6 -0.01 0.02 -0.01
C7 -0.02 0.00 0.02
O8 0.01 0.00 0.01
H9 -0.30 -0.65 -0.75
H10 -1.03 0.15 0.12
H11 -1.73 -1.53 -0.01
H12 0.00 0.07 -0.09
H13 -0.02 0.07 -0.09
H14 0.01 0.01 0.01
H15 0.02 0.01 0.00
H16 0.00 -0.01 0.01
H17 0.01 -0.01 0.00
H18 0.00 0.00 -0.01
H19 0.01 0.00 -0.01
H20 -0.01 -0.01 -0.01

Bond to hydrogen, length, relaxed length, force on H away from its neighbour:
C1–H9 1.05 1.09 0.93
C1–H10 1.06 1.09 0.93
C1–H11 1.20 1.08 -2.31
C2–H12 1.09 1.09 -0.02
C2–H13 1.09 1.09 -0.05
C3–H14 1.09 1.09 -0.01
C3–H15 1.09 1.09 -0.01
C6–H16 1.09 1.09 -0.01
C6–H17 1.10 1.10 0.01
C7–H18 1.08 1.08 0.01
C7–H19 1.10 1.10 -0.01
O8–H20 0.97 0.97 -0.02

C=C(/C=C/CN)CF:

Energy above the relaxed shape: 0.51 eV

Positions:
C1 1.85 1.99 0.87
C2 1.29 0.76 0.53
C3 0.06 0.68 -0.17
C4 -0.51 -0.49 -0.50
C5 -1.86 -0.58 -1.25
N6 -2.79 -1.41 -0.50
C7 2.06 -0.46 0.92
F8 3.19 -0.24 1.61
H9 1.28 2.86 0.53
H10 2.72 2.09 1.37
H11 -0.43 1.58 -0.42
H12 -0.10 -1.41 -0.29
H13 -1.69 -1.11 -2.21
H14 -2.23 0.41 -1.42
H15 -3.00 -0.95 0.34
H16 -3.63 -1.52 -0.98
H17 1.41 -1.09 1.58
H18 2.29 -1.07 0.02

Forces:
C1 -4.28 -1.76 -2.47
C2 3.25 2.52 1.52
C3 -0.55 -1.44 -0.23
C4 -2.27 1.53 -1.27
C5 1.45 -1.20 0.09
N6 2.04 -0.14 0.25
C7 -2.27 -1.84 -0.34
F8 1.12 0.70 0.35
H9 0.35 -0.01 0.28
H10 2.60 0.23 1.48
H11 -0.42 0.93 -0.22
H12 0.96 -1.73 0.56
H13 -0.09 0.60 0.47
H14 -0.22 0.78 -0.36
H15 -0.33 0.45 1.23
H16 -1.75 -0.29 -1.13
H17 0.33 0.33 -0.57
H18 0.06 0.33 0.36

Bond to hydrogen, length, relaxed length, force on H away from its neighbour:
C1–H9 1.09 1.08 -0.28
C1–H10 1.01 1.08 3.00
C3–H11 1.05 1.09 1.04
C4–H12 1.03 1.08 2.04
C5–H13 1.11 1.10 -0.71
C5–H14 1.07 1.09 0.85
N6–H15 0.98 1.01 1.34
N6–H16 0.97 1.01 2.10
C7–H17 1.12 1.08 -0.71
C7–H18 1.11 1.09 -0.46